**Reaction enthalpies from bond strengths, computed (gas phase, 298.15 K, bond dissociation enthalpies in kcal/mol, machine-learned potential, ±0.5 kcal/mol)**

Fc1ccnc(Cl)c1 + Cl (hydrogen chloride) → Fc1ccnc(Cl)c1Cl + [H][H] (hydrogen)
Broken: C-H in Fc1ccnc(Cl)c1 117.0, Cl-H in Cl (hydrogen chloride) 103.0
Formed: C-Cl in Fc1ccnc(Cl)c1Cl 95.9, H-H in [H][H] (hydrogen) 104.1
ΔH = 220.0 - 200.0 = 20.0 kcal/mol

C=C(CC)C1CO1 + ClCl (chlorine) → C=C(Cl)C1CO1 + CCCl (chloroethane)
Broken: C-C in C=C(CC)C1CO1 99.1, Cl-Cl in ClCl (chlorine) 57.8
Formed: C-Cl in C=C(Cl)C1CO1 94.1, C-Cl in CCCl (chloroethane) 84.7
ΔH = 156.9 - 178.8 = -21.9 kcal/mol